Conformers (computed, gas phase, atoms numbered as in the SMILES, hydrogens last, machine-learned potential, ±0.1 kcal/mol)

CS[C@@H]1CCS[C@]1(NC(C)=O)OCc1ccsc1

conformer,shape,ΔE (kcal/mol)
1,C1-S2-C3-C4 -87°; S6-C7-N8-C9 -41°; C7-N8-C9-C10 -173°; S6-C7-O12-C13 66°; C7-O12-C13-C14 -164°,0.00
2,C1-S2-C3-C4 44°; S6-C7-N8-C9 64°; C7-N8-C9-C10 175°; S6-C7-O12-C13 52°; C7-O12-C13-C14 81°,0.40
3,C1-S2-C3-C4 -161°; S6-C7-N8-C9 179°; C7-N8-C9-C10 -180°; S6-C7-O12-C13 55°; C7-O12-C13-C14 151°,0.41
4,C1-S2-C3-C4 -89°; S6-C7-N8-C9 67°; C7-N8-C9-C10 173°; S6-C7-O12-C13 51°; C7-O12-C13-C14 157°,1.49
5,C1-S2-C3-C4 -173°; S6-C7-N8-C9 56°; C7-N8-C9-C10 -169°; S6-C7-O12-C13 -54°; C7-O12-C13-C14 -161°,2.34

CS[C@@H]1CCS[C@@H]2CCC[C@@H]12

conformer,shape,ΔE (kcal/mol)
1,C1-S2-C3-C4 69°; S2 on C3 equatorial; C8 on C7 equatorial; C10 on C11 equatorial,0.00
2,C1-S2-C3-C4 -68°; S2 on C3 equatorial; C8 on C7 equatorial; C10 on C11 equatorial,0.07
3,C1-S2-C3-C4 -147°; S2 on C3 equatorial; C8 on C7 equatorial; C10 on C11 equatorial,0.61
4,C1-S2-C3-C4 -72°,4.00
5,C1-S2-C3-C4 58°,5.13

CS[C@@H]1CCS[C@@H]2CCC[C@H]12

conformer,shape,ΔE (kcal/mol)
1,C1-S2-C3-C4 -175°; S2 on C3 equatorial; C8 on C7 equatorial; C10 on C11 axial,0.00
2,C1-S2-C3-C4 -74°; S2 on C3 equatorial; C8 on C7 equatorial; C10 on C11 axial,0.00
3,C1-S2-C3-C4 47°; S2 on C3 equatorial; C8 on C7 equatorial; C10 on C11 axial,0.96
4,C1-S2-C3-C4 -163°,3.12
5,C1-S2-C3-C4 -67°,3.41

CS[C@@H]1CCS[C@H]2CCC[C@H]21

conformer,shape,ΔE (kcal/mol)
1,C1-S2-C3-C4 -67°; S2 on C3 axial; C8 on C7 equatorial; C10 on C11 axial,0.00
2,C1-S2-C3-C4 -159°; S2 on C3 axial; C8 on C7 equatorial; C10 on C11 axial,0.27
3,C1-S2-C3-C4 55°,2.78
4,C1-S2-C3-C4 74°,2.87
5,C1-S2-C3-C4 -62°,3.05

CS[C@@H]1CCc2c1cn([C@@H](N)B(O)O)c2C(F)F

conformer,shape,ΔE (kcal/mol)
1,C1-S2-C3-C4 -68°; C8-N9-C10-N11 -46°; N9-C10-N11-H29 157°; N9-C10-B12-O13 -162°; C10-B12-O13-H31 -179°,0.00
2,C1-S2-C3-C4 172°; C8-N9-C10-N11 129°; N9-C10-N11-H29 -81°; N9-C10-B12-O13 -148°; C10-B12-O13-H31 -179°,2.15
3,C1-S2-C3-C4 62°; C8-N9-C10-N11 133°; N9-C10-N11-H29 -156°; N9-C10-B12-O13 -114°; C10-B12-O13-H31 1°; hydrogen bond O13-H···N11 2.19 Å,2.15
4,C1-S2-C3-C4 -73°; C8-N9-C10-N11 127°; N9-C10-N11-H29 158°; N9-C10-B12-O13 37°; C10-B12-O13-H31 180°,2.27
5,C1-S2-C3-C4 172°; C8-N9-C10-N11 -49°; N9-C10-N11-H29 73°; N9-C10-B12-O13 85°; C10-B12-O13-H31 -174°,3.06

CS[C@@H]1CCc2c1cn([C@H](N)B(O)O)c2C(F)F

conformer,shape,ΔE (kcal/mol)
1,C1-S2-C3-C4 62°; C8-N9-C10-N11 83°; N9-C10-N11-H29 65°; N9-C10-B12-O13 151°; C10-B12-O13-H31 -2°; hydrogen bond O13-H···N11 2.23 Å,0.00
2,C1-S2-C3-C4 60°; C8-N9-C10-N11 -133°; N9-C10-N11-H29 -152°; N9-C10-B12-O13 156°; C10-B12-O13-H31 179°,1.17
3,C1-S2-C3-C4 -70°; C8-N9-C10-N11 78°; N9-C10-N11-H29 -55°; N9-C10-B12-O13 151°; C10-B12-O13-H31 -2°; hydrogen bond O13-H···N11 2.24 Å,3.05
4,C1-S2-C3-C4 -73°; C8-N9-C10-N11 85°; N9-C10-N11-H29 52°; N9-C10-B12-O13 92°; C10-B12-O13-H31 180°,4.15
5,C1-S2-C3-C4 -70°; C8-N9-C10-N11 83°; N9-C10-N11-H29 -66°; N9-C10-B12-O13 85°; C10-B12-O13-H31 178°,5.57